# Calculated conformers (gas phase, atoms numbered as in the SMILES, hydrogens last, ±0.004 eV)

## N#C[C@@H](C=O)CC(=O)O

| conformer | shape | relative energy (eV) |
| --- | --- | --- |
| 1 | C2-C3-C4-O5 126°; C2-C3-C6-C7 167°; C3-C6-C7-O8 -16°; C6-C7-O9-H14 179° | 0.000 |
| 2 | C2-C3-C4-O5 142°; C2-C3-C6-C7 77°; C3-C6-C7-O8 18°; C6-C7-O9-H14 -178° | 0.038 |
| 3 | C2-C3-C4-O5 131°; C2-C3-C6-C7 175°; C3-C6-C7-O8 155°; C6-C7-O9-H14 -179° | 0.080 |
| 4 | C2-C3-C4-O5 139°; C2-C3-C6-C7 64°; C3-C6-C7-O8 -144°; C6-C7-O9-H14 179° | 0.103 |

## COC(=O)c1cccc2cc(S)[nH]c12

| conformer | shape | relative energy (eV) |
| --- | --- | --- |
| 1 | C1-O2-C3-O4 0°; O2-C3-C5-C6 1°; C10-C11-S12-H22 -110°; hydrogen bond N13-H···O4 2.18 Å | 0.000 |
| 2 | C1-O2-C3-O4 0°; O2-C3-C5-C6 -1°; C10-C11-S12-H22 -2°; hydrogen bond N13-H···O4 2.15 Å | 0.060 |
| 3 | C1-O2-C3-O4 1°; O2-C3-C5-C6 179°; C10-C11-S12-H22 103° | 0.079 |

## CS(=O)(=O)[C@@H](O)C(=O)OCN

| conformer | shape | relative energy (eV) |
| --- | --- | --- |
| 1 | C1-S2-C5-O6 41°; S2-C5-O6-H16 105°; S2-C5-C7-O8 -113°; C5-C7-O9-C10 -172°; C7-O9-C10-N11 174°; hydrogen bond O6-H···O8 2.02 Å | 0.000 |
| 2 | C1-S2-C5-O6 154°; S2-C5-O6-H16 100°; S2-C5-C7-O8 -109°; C5-C7-O9-C10 -170°; C7-O9-C10-N11 68°; hydrogen bond O6-H···O8 2.07 Å | 0.051 |
| 3 | C1-S2-C5-O6 -63°; S2-C5-O6-H16 -53°; S2-C5-C7-O8 -79°; C5-C7-O9-C10 -173°; C7-O9-C10-N11 171° | 0.100 |
| 4 | C1-S2-C5-O6 73°; S2-C5-O6-H16 58°; S2-C5-C7-O8 102°; C5-C7-O9-C10 177°; C7-O9-C10-N11 -174° | 0.119 |

## COc1c[nH]c(OC)n1

| conformer | shape | relative energy (eV) |
| --- | --- | --- |
| 1 | C1-O2-C3-C4 180°; N5-C6-O7-C8 -180° | 0.000 |
| 2 | C1-O2-C3-C4 0°; N5-C6-O7-C8 180° | 0.003 |
| 3 | C1-O2-C3-C4 -180°; N5-C6-O7-C8 1° | 0.218 |

## CO[C@@H](O)CCCO

| conformer | shape | relative energy (eV) |
| --- | --- | --- |
| 1 | C1-O2-C3-O4 62°; O2-C3-O4-H13 73°; O2-C3-C5-C6 -53°; C3-C5-C6-C7 -82°; C5-C6-C7-O8 73°; hydrogen bond O4-H···O8 1.81 Å | 0.000 |
| 2 | C1-O2-C3-O4 64°; O2-C3-O4-H13 69°; O2-C3-C5-C6 73°; C3-C5-C6-C7 -76°; C5-C6-C7-O8 76°; hydrogen bond O8-H···O2 1.85 Å | 0.018 |

## N[C@@]12CC[C@@H]1C[C@@H](OC(F)(F)F)N2

| conformer | shape | relative energy (eV) |
| --- | --- | --- |
| 1 | H14-N1-C2-C3 -48°; C6-C7-O8-C9 -102°; C7-O8-C9-F10 -63° | 0.000 |
| 2 | H14-N1-C2-C3 59°; C6-C7-O8-C9 -101°; C7-O8-C9-F10 176° | 0.050 |
| 3 | H14-N1-C2-C3 64°; C6-C7-O8-C9 -103°; C7-O8-C9-F10 -64° | 0.090 |
| 4 | H14-N1-C2-C3 62°; C6-C7-O8-C9 51°; C7-O8-C9-F10 57° | 0.254 |